**Enthalpies of homolysis (calculated, isolated molecules, 298.15 K, from a machine-learned potential, ±0.4 kcal/mol)**

CC(C)O

bond,radicals formed,enthalpy of homolysis (kcal/mol)
O-H,CC(C)[O] + [H],106.2
C-H,[CH2]C(C)O + [H],102.2
C-O,C[CH]C + [OH],95.4
C-H,C[C](C)O + [H],94.0
C-C,[CH3] + C[CH]O,86.8

CC(=O)NCO

bond,radicals formed,enthalpy of homolysis (kcal/mol)
N-H,CC(=O)[N]CO + [H],108.4
O-H,CC(=O)NC[O] + [H],107.7
C-H,[CH2]C(=O)NCO + [H],98.4
C-N,CC([NH])=O + [CH2]O,97.8
C-N,C[C]=O + [NH]CO,97.4
C-H,CC(=O)N[CH]O + [H],93.1
C-O,[CH2]NC(C)=O + [OH],93.0
C-C,[CH3] + O=[C]NCO,89.8

Nc1cnccc1S

bond,radicals formed,enthalpy of homolysis (kcal/mol)
C-H,Nc1cnc[c]c1S + [H],113.6
C-H,Nc1cn[c]cc1S + [H],108.5
C-H,Nc1[c]nccc1S + [H],106.2
C-N,[NH2] + Sc1[c]cncc1,105.6
C-S,Nc1[c]ccnc1 + [SH],89.4
N-H,[NH]c1cnccc1S + [H],88.0
S-H,Nc1cnccc1[S] + [H],78.0

COCC(=O)N=[N+]=[N-]

bond,radicals formed,enthalpy of homolysis (kcal/mol)
C-H,[CH2]OCC(=O)N=[N+]=[N-] + [H],97.8
C-O,[CH3] + [N-]=[N+]=NC(=O)C[O],85.5
C-H,CO[CH]C(=O)N=[N+]=[N-] + [H],85.0
C-C,[CH2]OC + [N-]=[N+]=N[C]=O,84.0
C-O,C[O] + [CH2]C(=O)N=[N+]=[N-],78.2
C-N,COC[C]=O + [N]=[N+]=[N-],77.2

C1=CC(C2CC2)C=C1

bond,radicals formed,enthalpy of homolysis (kcal/mol)
C-H,[C]1=CC=CC1C1CC1 + [H],116.2
C-H,[C]1=CC(C2CC2)C=C1 + [H],115.2
C-H,[CH]1CC1C1C=CC=C1 + [H],108.8
C-H,C1=CC([C]2CC2)C=C1 + [H],106.8
C-C,[CH]1C=CC=C1 + [CH]1CC1,79.9
C-H,C1=C[C](C2CC2)C=C1 + [H],76.2

O=C(O)CO

bond,radicals formed,enthalpy of homolysis (kcal/mol)
O-H,[O]C(=O)CO + [H],112.6
C-O,O=[C]CO + [OH],110.6
O-H,[O]CC(=O)O + [H],109.1
C-O,[CH2]C(=O)O + [OH],90.6
C-C,O=[C]O + [CH2]O,89.9
C-H,O=C(O)[CH]O + [H],84.4